Bonds broken and formed, calculated (gas phase, 298.15 K, bond dissociation enthalpies in kcal/mol, ±0.6 kcal/mol)

CC(C)c1cccc2ccc(N)cc12 + hydrogen sulfide, S → NS + 1-isopropylnaphthalene, CC(C)c1cccc2ccccc12
Broken: N-C in CC(C)c1cccc2ccc(N)cc12 104.2, S-H in hydrogen sulfide, S 90.9
Formed: N-S in NS 66.6, C-H in 1-isopropylnaphthalene, CC(C)c1cccc2ccccc12 112.5
ΔH = 195.1 - 179.1 = 16.0 kcal/mol